Bond lengths and angles, calculated (gas phase, atoms numbered as in the SMILES, hydrogens last)

c1ccc2c(c1)C[C@@H]1NCN[C@H]21:

bond	length (Å)
C1:C2	1.394
C2:C3	1.392
C3:C4	1.391
C4:C5	1.393
C5:C6	1.390
C5-C7	1.507
C7-C8	1.533
C8-N9	1.466
N9-C10	1.461
C10-N11	1.468
N11-C12	1.478
C6:C1	1.392
C12-C8	1.567
C12-C4	1.503

angle	value (degrees)
C2-C1-C6	120.5
C1-C2-C3	120.4
C2-C3-C4	119.0
C3-C4-C5	120.7
C3-C4-C12	127.8
C5-C4-C12	111.5
C4-C5-C6	120.3
C4-C5-C7	111.3
C6-C5-C7	128.4
C5-C6-C1	119.1
C5-C7-C8	104.2
C7-C8-N9	113.0
C7-C8-C12	107.0
N9-C8-C12	104.9

c1ccc2c(c1)CC[C@@H](/N=N/Cc1ncno1)N2:

bond	length (Å)
C1:C2	1.393
C2:C3	1.385
C3:C4	1.397
C4:C5	1.399
C5:C6	1.395
C5-C7	1.507
C7-C8	1.524
C8-C9	1.522
C9-N10	1.495
N10=N11	1.235
N11-C12	1.472
C12-C13	1.488
C13:N14	1.295
N14:C15	1.374
C15:N16	1.301
N16:O17	1.399
C9-N18	1.429
C6:C1	1.387
O17:C13	1.336
N18-C4	1.406

angle	value (degrees)
C2-C1-C6	119.1
C1-C2-C3	120.1
C2-C3-C4	120.6
C3-C4-C5	119.8
C3-C4-N18	119.1
C5-C4-N18	121.1
C4-C5-C6	118.7
C4-C5-C7	120.5
C6-C5-C7	120.8
C5-C6-C1	121.7
C5-C7-C8	111.7
C7-C8-C9	109.5
C8-C9-N10	106.1
C8-C9-N18	109.7